Reaction enthalpies from bond strengths (calculated, gas phase, 298.15 K, bond dissociation enthalpies in kcal/mol, machine-learned potential, ±0.6 kcal/mol)

CC(C)CC(C)C#N + CCl (chloromethane) → C (methane) + CC(C)CC(C#N)CCl
Broken: H-C in CC(C)CC(C)C#N 103.5, C-Cl in CCl (chloromethane) 83.6
Formed: H-C in C (methane) 104.7, C-Cl in CC(C)CC(C#N)CCl 85.0
ΔH = 187.1 - 189.7 = -2.6 kcal/mol

COc1cscc1S(C)(=O)=O + CCl (chloromethane) → C (methane) + COc1c(S(C)(=O)=O)csc1Cl
Broken: H-C in COc1cscc1S(C)(=O)=O 118.7, C-Cl in CCl (chloromethane) 83.6
Formed: H-C in C (methane) 104.7, C-Cl in COc1c(S(C)(=O)=O)csc1Cl 97.2
ΔH = 202.3 - 201.9 = 0.4 kcal/mol

COC(=O)c1cccc(C(=O)CO)c1 + S (hydrogen sulfide) → OCS + COC(=O)c1cccc(C=O)c1
Broken: C-C in COC(=O)c1cccc(C(=O)CO)c1 83.3, S-H in S (hydrogen sulfide) 90.9
Formed: C-S in OCS 72.8, C-H in COC(=O)c1cccc(C=O)c1 91.2
ΔH = 174.2 - 164.0 = 10.2 kcal/mol